Enthalpies of isomers of C12H8FN3O, computed (gas phase, 298.15 K, ±0.03 eV):

isomer	ΔH relative to the lowest isomer listed (eV)
NC(=O)c1cn[nH]c1C#Cc1cccc(F)c1	0.000
N#Cc1cc(F)ccc1COc1cccnn1	0.221